Reaction enthalpies from bond strengths (computed, gas phase, 298.15 K, bond dissociation enthalpies in kcal/mol, ±0.4 kcal/mol)

CC1=CC1C + N -> CN + CC1C=C1
Broken: C-C in CC1=CC1C 100.5, N-H in N 107.2
Formed: C-N in CN 84.2, C-H in CC1C=C1 107.4
ΔH = 207.7 - 191.6 = 16.1 kcal/mol

CC1=CC1CC#N + Cl -> N#CCC1C=C1CCl + [H][H]
Broken: C-H in CC1=CC1CC#N 87.7, Cl-H in Cl 103.0
Formed: C-Cl in N#CCC1C=C1CCl 67.7, H-H in [H][H] 104.1
ΔH = 190.7 - 171.8 = 18.9 kcal/mol

CCC1=CC1 + BrBr -> CCBr + BrC1=CC1
Broken: C-C in CCC1=CC1 101.2, Br-Br in BrBr 46.0
Formed: C-Br in CCBr 70.9, C-Br in BrC1=CC1 77.3
ΔH = 147.2 - 148.2 = -1.0 kcal/mol